Enthalpies of isomers (calculated, isolated molecules, 298.15 K):

C9H13N (±0.2 kcal/mol):

isomer	ΔH relative to the lowest isomer listed (kcal/mol)
C=C(C)/N=C/C=C/C1CC1	0.0
C=C(C)/N=C\C=C\C1CC1	0.9
C=C(C)/N=C/C=C\C1CC1	2.1
C=C(C)/N=C\C=C/C1CC1	2.9

C5H9F (±0.16 kcal/mol):

isomer	ΔH relative to the lowest isomer listed (kcal/mol)
CC/C=C/CF	0.0
CC/C=C\CF	1.7

C19H33NO3S (±0.3 kcal/mol):

isomer	ΔH relative to the lowest isomer listed (kcal/mol)
CC(=O)[C@@]12CCCO[C@@H]1[C@@H](CN[C@H]1CSCO[C@@H]1C(C)C)CCC2	0.0
CC(=O)[C@@]12CCCO[C@@H]1[C@@H](CN[C@@H]1CSCO[C@@H]1C(C)C)CCC2	1.5
CC(=O)[C@@]12CCCO[C@@H]1[C@H](CN[C@@H]1CSCO[C@H]1C(C)C)CCC2	5.0
CC(=O)[C@@]12CCCO[C@@H]1[C@H](CN[C@@H]1CSCO[C@@H]1C(C)C)CCC2	6.9